Computed forces (±0.9 kJ/mol/Å), one bond to hydrogen stretched or pressed. Atoms in the order of the SMILES, hydrogens last

molecule,bond,relaxed length (Å),length (Å),"force on H, away from its neighbour (kJ/mol/Å)",energy above the relaxed shape (kJ/mol)
CC[C@@H](Br)c1ccc(Cl)cc1,C2–H15,1.091,1.308,-375.8,50.2